# Conformers, calculated (isolated molecules, atoms numbered as in the SMILES, hydrogens last, machine-learned potential, ±0.4 kJ/mol)

## C#C[C@@H]1CCC(=O)[C@H](Cl)C1

conformer  shape                    ΔE (kJ/mol)
1          differs in other angles  0.00
2          differs in other angles  16.20

## C#C[C@@H]1CCC(=O)[C@@H](F)C1

conformer  shape                    ΔE (kJ/mol)
1          differs in other angles  0.00
2          differs in other angles  0.72
3          differs in other angles  21.03

## C#C[C@@H]1CCC(=O)[C@H](F)C1

conformer  shape                    ΔE (kJ/mol)
1          differs in other angles  0.00
2          differs in other angles  4.92
3          differs in other angles  17.44